Dissociation curves (computed, isolated molecules, molecules kept rigid in the shapes that they have in contact, zero with the same shapes far apart, ±0.1 kcal/mol):

**CSCO and C#N, O···H**

distance (Å)	energy (kcal/mol)
1.62	-2.0
1.82	-5.0
2.02	-5.6
2.22	-5.3
2.42	-4.6
2.72	-3.5
3.02	-2.6
3.52	-1.6
4.02	-1.0
5.02	-0.5
6.02	-0.2
8.02	-0.1

**OCO and Cc1ccccc1, C···C**

distance (Å)	energy (kcal/mol)
3.10	-2.7
3.30	-5.3
3.50	-5.9
3.70	-5.5
3.90	-4.9
4.20	-3.7
4.50	-2.8
5.00	-1.7
5.50	-1.1
6.50	-0.5
7.50	-0.2
9.50	-0.1

**OC[C@@H]1CCO1 and CCO, O···H**

distance (Å)	energy (kcal/mol)
1.46	-2.4
1.66	-6.9
1.86	-7.9
2.06	-7.4
2.26	-6.4
2.56	-4.8
2.86	-3.6
3.36	-2.1
3.86	-1.3
4.86	-0.6
5.86	-0.3
7.86	-0.1

**C=C=CO and Clc1ccccc1, H···Cl**

distance (Å)	energy (kcal/mol)
2.08	-2.4
2.28	-4.7
2.48	-5.3
2.68	-5.0
2.88	-4.4
3.18	-3.4
3.48	-2.6
3.98	-1.6
4.48	-1.0
5.48	-0.4
6.48	-0.2
8.48	-0.1